Molecules relaxed and distorted: calculated positions (Å); atoms in the order of the SMILES, hydrogens last

C[Si](C)(C)/C=C\C(=O)CC(=O)O:

5.824 eV higher:
C1: at (2.350, 0.995, -0.416)
Si2: at (1.514, -0.534, 0.352)
C3: at (2.883, -1.195, 1.634)
C4: at (1.098, -2.027, -0.760)
C5: at (0.147, -0.182, 1.534)
C6: at (-1.184, 0.224, 1.207)
C7: at (-1.604, 0.668, -0.125)
O8: at (-0.938, 0.572, -1.095)
C9: at (-3.056, 1.129, -0.142)
C10: at (-3.676, 1.216, -1.557)
O11: at (-4.751, 1.768, -1.638)
O12: at (-2.737, 1.219, -2.588)
H13: at (3.308, 0.719, -0.953)
H14: at (1.516, 1.328, -1.225)
H15: at (2.471, 1.654, 0.170)
H16: at (3.194, -0.420, 2.286)
H17: at (2.602, -2.179, 2.221)
H18: at (3.793, -1.435, 1.105)
H19: at (1.025, -2.666, -0.268)
H20: at (2.005, -2.294, -1.366)
H21: at (0.381, -1.581, -1.408)
H22: at (0.407, -0.434, 2.587)
H23: at (-1.859, 0.496, 2.064)
H24: at (-3.606, 0.209, 0.272)
H25: at (-3.184, 1.857, 0.508)
H26: at (-1.881, 0.735, -2.269)

Relaxed:
C1: at (2.234, 0.982, -0.421)
Si2: at (1.594, -0.559, 0.409)
C3: at (2.902, -1.186, 1.588)
C4: at (1.189, -1.919, -0.799)
C5: at (0.125, -0.183, 1.543)
C6: at (-1.116, 0.260, 1.275)
C7: at (-1.587, 0.572, -0.088)
O8: at (-0.845, 0.496, -1.058)
C9: at (-3.033, 0.991, -0.203)
C10: at (-3.623, 1.306, -1.572)
O11: at (-4.780, 1.608, -1.672)
O12: at (-2.813, 1.235, -2.625)
H13: at (3.166, 0.752, -0.942)
H14: at (1.527, 1.380, -1.144)
H15: at (2.451, 1.757, 0.316)
H16: at (3.169, -0.427, 2.326)
H17: at (2.559, -2.070, 2.128)
H18: at (3.813, -1.459, 1.054)
H19: at (0.842, -2.811, -0.277)
H20: at (2.089, -2.192, -1.354)
H21: at (0.427, -1.618, -1.515)
H22: at (0.313, -0.369, 2.599)
H23: at (-1.841, 0.404, 2.069)
H24: at (-3.654, 0.215, 0.250)
H25: at (-3.183, 1.872, 0.424)
H26: at (-1.926, 0.961, -2.313)

C[C@@H](CN(C)C)OC(=O)CCF:

1.452 eV higher:
C1: at (-1.557, 0.645, 0.692)
C2: at (-0.157, 0.229, 0.304)
C3: at (0.263, -1.105, 0.898)
N4: at (0.204, -1.119, 2.347)
C5: at (0.392, -2.474, 2.834)
C6: at (1.204, -0.244, 2.934)
O7: at (-0.087, 0.017, -1.127)
C8: at (0.102, 1.109, -1.876)
O9: at (0.231, 2.225, -1.440)
C10: at (0.166, 0.769, -3.345)
C11: at (-0.564, 1.796, -4.173)
F12: at (-2.332, 1.673, -3.837)
H13: at (-1.615, 0.769, 1.771)
H14: at (-1.822, 1.582, 0.206)
H15: at (-2.270, -0.126, 0.398)
H16: at (0.554, 1.015, 0.550)
H17: at (-0.420, -1.870, 0.521)
H18: at (1.272, -1.353, 0.529)
H19: at (-0.380, -3.123, 2.426)
H20: at (0.314, -2.484, 3.920)
H21: at (1.376, -2.886, 2.556)
H22: at (1.017, 0.792, 2.660)
H23: at (2.226, -0.509, 2.616)
H24: at (1.154, -0.319, 4.018)
H25: at (-0.233, -0.227, -3.523)
H26: at (1.219, 0.770, -3.633)
H27: at (-0.246, 2.802, -3.911)
H28: at (-0.417, 1.618, -5.236)

Relaxed:
C1: at (-1.557, 0.645, 0.692)
C2: at (-0.157, 0.229, 0.304)
C3: at (0.263, -1.105, 0.898)
N4: at (0.204, -1.119, 2.347)
C5: at (0.392, -2.474, 2.834)
C6: at (1.204, -0.244, 2.934)
O7: at (-0.087, 0.017, -1.127)
C8: at (0.102, 1.109, -1.876)
O9: at (0.231, 2.225, -1.440)
C10: at (0.166, 0.769, -3.345)
C11: at (-0.564, 1.796, -4.173)
F12: at (-1.924, 1.702, -3.915)
H13: at (-1.615, 0.769, 1.771)
H14: at (-1.822, 1.582, 0.206)
H15: at (-2.270, -0.126, 0.398)
H16: at (0.554, 1.015, 0.550)
H17: at (-0.420, -1.870, 0.521)
H18: at (1.272, -1.353, 0.529)
H19: at (-0.380, -3.123, 2.426)
H20: at (0.314, -2.484, 3.920)
H21: at (1.376, -2.886, 2.556)
H22: at (1.017, 0.792, 2.660)
H23: at (2.226, -0.509, 2.616)
H24: at (1.154, -0.319, 4.018)
H25: at (-0.233, -0.227, -3.523)
H26: at (1.219, 0.770, -3.633)
H27: at (-0.246, 2.802, -3.911)
H28: at (-0.417, 1.618, -5.236)

C=C(C)[C@@H](O)[C@@H](C)O:

Relaxed:
C1: at (1.032, 1.947, -0.484)
C2: at (0.202, 1.129, 0.166)
C3: at (-1.164, 1.554, 0.616)
C4: at (0.630, -0.279, 0.484)
O5: at (0.627, -0.509, 1.898)
C6: at (-0.289, -1.352, -0.085)
C7: at (-0.355, -1.309, -1.593)
O8: at (0.198, -2.631, 0.286)
H9: at (0.750, 2.963, -0.722)
H10: at (2.011, 1.614, -0.801)
H11: at (-1.312, 2.619, 0.449)
H12: at (-1.940, 1.014, 0.072)
H13: at (-1.305, 1.339, 1.675)
H14: at (1.634, -0.454, 0.083)
H15: at (1.291, 0.059, 2.295)
H16: at (-1.287, -1.204, 0.341)
H17: at (-0.974, -2.127, -1.955)
H18: at (0.643, -1.420, -2.013)
H19: at (-0.777, -0.367, -1.938)
H20: at (0.386, -2.586, 1.228)

4.202 eV higher:
C1: at (1.032, 1.947, -0.484)
C2: at (-0.047, 0.884, 0.360)
C3: at (-1.164, 1.554, 0.616)
C4: at (0.630, -0.279, 0.484)
O5: at (0.627, -0.509, 1.898)
C6: at (-0.289, -1.352, -0.085)
C7: at (-0.355, -1.309, -1.593)
O8: at (0.198, -2.631, 0.286)
H9: at (0.750, 2.963, -0.722)
H10: at (2.011, 1.614, -0.801)
H11: at (-1.312, 2.619, 0.449)
H12: at (-1.940, 1.014, 0.072)
H13: at (-1.305, 1.339, 1.675)
H14: at (1.634, -0.454, 0.083)
H15: at (1.291, 0.059, 2.295)
H16: at (-1.287, -1.204, 0.341)
H17: at (-0.974, -2.127, -1.955)
H18: at (0.643, -1.420, -2.013)
H19: at (-0.777, -0.367, -1.938)
H20: at (0.386, -2.586, 1.228)

CCCC(=O)OC(C)C:

Relaxed:
C1: at (-0.228, 2.341, 2.402)
C2: at (-1.464, 1.604, 1.909)
C3: at (-1.311, 1.100, 0.483)
C4: at (-0.303, -0.014, 0.359)
O5: at (0.100, -0.690, 1.273)
O6: at (0.075, -0.181, -0.919)
C7: at (0.984, -1.277, -1.182)
C8: at (0.205, -2.573, -1.248)
C9: at (1.673, -0.939, -2.483)
H10: at (-0.370, 2.708, 3.417)
H11: at (0.639, 1.683, 2.404)
H12: at (-0.007, 3.197, 1.764)
H13: at (-1.676, 0.758, 2.562)
H14: at (-2.330, 2.267, 1.949)
H15: at (-2.255, 0.700, 0.105)
H16: at (-1.023, 1.902, -0.197)
H17: at (1.698, -1.314, -0.361)
H18: at (-0.546, -2.517, -2.036)
H19: at (0.880, -3.398, -1.472)
H20: at (-0.284, -2.778, -0.299)
H21: at (2.206, 0.006, -2.406)
H22: at (0.946, -0.865, -3.289)
H23: at (2.388, -1.722, -2.734)

0.397 eV higher:
C1: at (-0.212, 2.368, 2.397)
C2: at (-1.488, 1.579, 1.915)
C3: at (-1.310, 1.089, 0.484)
C4: at (-0.298, -0.020, 0.362)
O5: at (0.102, -0.687, 1.275)
O6: at (0.106, -0.185, -0.925)
C7: at (0.985, -1.316, -1.193)
C8: at (0.152, -2.574, -1.239)
C9: at (1.657, -0.969, -2.460)
H10: at (-0.363, 2.738, 3.440)
H11: at (0.628, 1.674, 2.395)
H12: at (-0.017, 3.197, 1.769)
H13: at (-1.670, 0.796, 2.559)
H14: at (-2.361, 2.325, 1.946)
H15: at (-2.206, 0.705, 0.124)
H16: at (-1.078, 1.919, -0.221)
H17: at (1.734, -1.321, -0.375)
H18: at (-0.566, -2.543, -2.072)
H19: at (0.887, -3.415, -1.456)
H20: at (-0.279, -2.800, -0.281)
H21: at (2.193, -0.005, -2.423)
H22: at (0.959, -0.906, -3.290)
H23: at (2.380, -1.725, -2.738)